**Vibrations (computed, gas phase, harmonic)**

CS(=O)(=O)[C@H]1C[C@@H](C(=O)O)OC1=O, C6H8O6S:

Frequencies (harmonic, cm-1): 44, 70, 82, 85, 157, 167, 194, 248, 279, 289, 321, 353, 449, 480, 494, 511, 549, 600, 623, 689, 712, 763, 788, 800, 847, 915, 974, 985, 997, 1021, 1069, 1117, 1168, 1182, 1200, 1208, 1238, 1270, 1322, 1349, 1360, 1376, 1383, 1433, 1456, 1463, 1506, 1821, 1841, 3065, 3094, 3101, 3126, 3152, 3170, 3187, 3767
Zero-point energy: 400 kJ/mol
Entropy at 298.15 K (vibrations below 60 cm^-1 counted as 60): 462.0 J/(mol K)
Rotational constants (GHz): 1.082, 0.669, 0.544

CS(=O)(=O)[C@H]1C[C@@H](C2CC2)C(=O)O1, C8H12O4S:

Frequencies (harmonic, cm-1): 47, 55, 72, 80, 148, 177, 188, 229, 249, 281, 307, 328, 363, 401, 498, 518, 541, 649, 688, 700, 765, 773, 789, 835, 842, 874, 932, 955, 974, 982, 993, 1018, 1054, 1077, 1082, 1113, 1144, 1150, 1159, 1195, 1202, 1224, 1246, 1263, 1294, 1315, 1330, 1351, 1356, 1380, 1431, 1458, 1465, 1477, 1502, 1520, 1868, 3064, 3066, 3087, 3106, 3139, 3143, 3154, 3169, 3182, 3192, 3232, 3247
Zero-point energy: 525 kJ/mol
Entropy at 298.15 K (vibrations below 60 cm^-1 counted as 60): 471.9 J/(mol K)
Rotational constants (GHz): 1.264, 0.520, 0.448

CS(=O)(=O)[C@H]1C[C@H](C2CC2)OC1=O, C8H12O4S:

Frequencies (harmonic, cm-1): 47, 56, 78, 108, 144, 171, 179, 216, 258, 279, 296, 352, 400, 421, 482, 497, 550, 620, 664, 694, 774, 785, 799, 840, 858, 907, 934, 964, 964, 985, 992, 1028, 1046, 1061, 1082, 1093, 1133, 1172, 1180, 1203, 1212, 1226, 1240, 1258, 1273, 1318, 1355, 1360, 1374, 1379, 1456, 1462, 1463, 1477, 1497, 1523, 1829, 3065, 3070, 3078, 3123, 3135, 3148, 3155, 3165, 3170, 3187, 3237, 3251
Zero-point energy: 525 kJ/mol
Entropy at 298.15 K (vibrations below 60 cm^-1 counted as 60): 469.8 J/(mol K)
Rotational constants (GHz): 1.394, 0.469, 0.401